Calculated positions (Å) and forces (eV/Å, ±0.009), distorted molecules. Atoms in the order of the SMILES, hydrogens last

C[C@@H](F)Cl:

Energy above the relaxed shape: 0.09 eV

{"atoms": ["C", "C", "F", "Cl", "H", "H", "H", "H"],
 "positions": [[-0.46, 0.59, -0.26], [0.52, -0.43, 0.18], [0.86, -0.23, 1.5], [-0.23, -2.07, 0.03], [-0.75, 0.44, -1.3], [0.0, 1.57, -0.18], [-1.34, 0.61, 0.35], [1.38, -0.45, -0.38]],
 "forces": [[0.12, 0.69, -0.41], [-1.97, -0.65, 1.5], [-0.06, -0.06, -0.38], [0.29, 0.35, 0.08], [0.05, -0.09, -0.01], [0.13, 0.11, -0.04], [-0.47, -0.23, 0.38], [1.9, -0.13, -1.13]]}

C=C(CCl)CO/C=C/C(C)(C)C:

Energy above the relaxed shape: 9.42 eV

{"atoms": ["C", "C", "C", "Cl", "C", "O", "C", "C", "C", "C", "C", "C", "H", "H", "H", "H", "H", "H", "H", "H", "H", "H", "H", "H", "H", "H", "H", "H", "H"],
 "positions": [[0.46, -2.65, -3.45], [-0.61, -2.15, -2.6], [-1.92, -2.21, -3.04], [-2.89, -2.97, -1.72], [-0.1, -1.49, -1.34], [-0.69, 0.08, -1.56], [-0.44, 0.74, -0.62], [0.31, 0.47, 0.66], [0.35, 1.35, 1.71], [-0.08, 2.9, 1.72], [2.02, 1.53, 1.93], [0.19, 0.57, 3.13], [1.43, -2.79, -3.2], [0.08, -3.24, -4.51], [-2.58, -0.99, -2.96], [-2.26, -2.8, -4.01], [0.91, -1.34, -1.41], [-0.42, -1.83, -0.57], [-0.95, 1.72, -0.61], [0.62, -0.65, 0.65], [-1.34, 2.76, 1.61], [0.36, 3.22, 0.92], [0.12, 3.49, 2.64], [2.36, 2.24, 2.78], [2.58, 0.66, 2.21], [2.5, 1.95, 1.09], [0.14, 1.4, 3.89], [-1.05, 0.36, 3.08], [0.5, -0.31, 3.39]],
 "forces": [[-7.76, -0.75, -1.65], [7.85, -1.12, -2.23], [-6.68, 2.61, -1.12], [-0.32, -0.61, 0.39], [-0.12, 5.58, -11.74], [-0.86, -9.43, -7.69], [3.44, 7.07, 13.46], [-3.77, -4.01, -9.25], [6.37, 2.19, 7.19], [-6.63, -5.51, 4.41], [-0.28, 1.84, 2.02], [-8.6, 7.31, -1.96], [2.93, 0.1, 0.92], [1.19, 1.83, 3.1], [2.42, -3.48, -0.89], [1.37, 1.54, 1.93], [2.42, 0.22, 0.11], [-4.27, -3.7, 9.74], [0.43, -0.22, -0.2], [-0.11, 2.54, 1.03], [3.34, 1.16, 0.02], [2.22, 2.75, -4.99], [0.12, -0.91, -0.69], [-1.18, -0.75, -0.99], [-0.21, -1.14, -0.21], [0.38, 0.45, -1.55], [0.85, -1.27, -0.32], [2.62, 0.17, 0.31], [2.84, -4.48, 0.86]]}

C#CC/C=C\[C@@H]1C[C@@H]1C=O:

Energy above the relaxed shape: 0.89 eV

{"atoms": ["C", "C", "C", "C", "C", "C", "C", "C", "C", "O", "H", "H", "H", "H", "H", "H", "H", "H", "H", "H"],
 "positions": [[1.77, 1.77, -3.35], [1.72, 1.62, -2.26], [1.66, 1.41, -0.81], [1.54, -0.05, -0.46], [0.58, -0.61, 0.29], [-0.55, 0.09, 0.92], [-1.09, -0.38, 2.23], [-1.93, -0.59, 1.01], [-2.1, -1.96, 0.48], [-1.4, -2.9, 0.77], [1.82, 1.92, -4.5], [0.84, 1.99, -0.4], [2.58, 1.81, -0.36], [2.31, -0.68, -0.86], [0.64, -1.68, 0.47], [-0.63, 1.15, 0.74], [-0.64, -1.28, 2.64], [-1.42, 0.35, 2.95], [-2.77, 0.07, 0.85], [-2.93, -2.09, -0.24]],
 "forces": [[0.79, 2.36, -17.72], [-0.64, -1.93, 14.49], [0.01, 0.01, 0.01], [0.01, 0.04, -0.01], [0.0, 0.0, 0.0], [0.01, 0.03, 0.0], [0.0, 0.02, 0.01], [0.0, -0.02, -0.02], [0.01, 0.02, 0.01], [0.0, -0.01, 0.0], [-0.15, -0.44, 3.18], [0.0, -0.01, 0.02], [-0.02, -0.01, 0.01], [-0.01, 0.0, 0.01], [0.0, -0.01, 0.0], [0.0, -0.03, 0.0], [0.01, -0.01, 0.0], [0.0, -0.01, -0.01], [-0.01, 0.01, 0.0], [-0.01, 0.0, -0.01]]}

N/C=C/[C@@H]1C[C@H]1Cl:

Energy above the relaxed shape: 3.52 eV

{"atoms": ["N", "C", "C", "C", "C", "C", "Cl", "H", "H", "H", "H", "H", "H", "H", "H"],
 "positions": [[-2.06, -1.18, -1.44], [-1.09, -0.27, -0.89], [-0.82, -0.3, 0.35], [0.25, 0.6, 0.82], [1.46, 1.12, 0.04], [1.77, -0.09, 1.22], [2.39, 0.39, 2.64], [-2.6, -0.87, -2.34], [-2.85, -1.6, -1.01], [-0.5, 0.32, -1.76], [-1.39, -0.87, 1.0], [0.21, 1.28, 1.55], [1.51, 0.54, -1.07], [1.92, 1.93, 0.19], [1.79, -1.23, 0.89]],
 "forces": [[-0.56, 1.56, -4.52], [-1.81, -0.73, -6.3], [2.43, 2.59, 2.2], [4.45, -2.2, -0.76], [-3.63, -12.47, -3.12], [-4.42, -0.46, -5.97], [1.51, 0.76, 2.82], [2.21, -0.27, 2.01], [-0.18, -0.23, 2.11], [-1.53, -1.37, 2.41], [-0.65, -0.8, 1.22], [-1.74, 2.08, 3.1], [0.35, 2.15, 3.0], [3.25, 6.61, 1.15], [0.32, 2.79, 0.66]]}

C=CC(=N)Cc1cccs1:

Energy above the relaxed shape: 4.48 eV

{"atoms": ["C", "C", "C", "N", "C", "C", "C", "C", "C", "S", "H", "H", "H", "H", "H", "H", "H", "H", "H"],
 "positions": [[-1.1, 1.24, 2.95], [-0.63, 0.04, 2.73], [-0.31, -0.48, 1.44], [0.17, -1.57, 1.41], [-0.27, 0.68, 0.29], [0.03, 0.14, -1.05], [1.34, 0.01, -1.62], [1.46, -0.5, -2.9], [0.09, -0.88, -3.38], [-1.11, -0.73, -2.11], [-1.62, 1.33, 4.05], [-1.3, 2.06, 2.32], [-0.63, -0.67, 3.52], [0.57, -1.74, 0.29], [0.32, 1.41, 0.39], [-1.46, 0.95, 0.3], [2.21, 0.67, -1.02], [2.18, -0.66, -3.4], [-0.08, -1.56, -4.15]],
 "forces": [[-2.57, 0.94, 4.58], [-1.13, -0.05, -0.15], [0.02, 8.13, -0.67], [4.0, -7.47, -5.19], [-8.65, -7.72, -1.29], [1.19, -1.97, -1.72], [0.82, 3.48, 3.08], [-13.91, 0.72, 5.12], [3.17, 0.78, 3.17], [1.77, 1.21, -0.16], [1.65, 0.29, -2.64], [0.19, 0.24, -0.7], [0.16, -0.56, 0.57], [-1.35, 0.24, 3.65], [4.53, 6.14, 1.96], [2.94, 0.18, -0.13], [-2.16, -2.17, -1.72], [9.7, -1.8, -6.54], [-0.38, -0.6, -1.24]]}

OC[SiH2]OC(F)(F)F:

Energy above the relaxed shape: 3.09 eV

{"atoms": ["O", "C", "Si", "O", "C", "F", "F", "F", "H", "H", "H", "H", "H"],
 "positions": [[0.92, -0.67, -1.9], [-0.42, 0.05, -1.41], [-0.06, 1.25, -0.15], [0.49, 0.43, 1.19], [0.07, -0.54, 1.78], [0.9, -0.76, 2.87], [0.49, -1.74, 0.98], [-1.07, -0.77, 1.73], [1.16, -1.08, -1.16], [-0.77, 0.47, -2.41], [-1.15, -0.72, -1.18], [0.74, 2.25, -0.65], [-1.52, 1.86, 0.27]],
 "forces": [[-3.8, 3.83, -3.0], [1.45, -2.33, -4.06], [-3.95, 0.5, 1.36], [2.43, 6.46, -2.35], [10.78, -6.35, -0.23], [-2.69, 0.49, 0.08], [0.89, 0.22, -0.05], [-10.79, -0.64, 2.81], [1.72, -2.81, 4.38], [0.28, -0.01, 1.34], [0.13, -0.05, 0.25], [1.59, 1.31, -0.14], [1.94, -0.62, -0.39]]}